Calculated deprotonation enthalpies (gas phase, 298.15 K, ±0.5 kcal/mol)

COP(=O)(O)O:

| ion formed | atom | deprotonation enthalpy (kcal/mol) |
| --- | --- | --- |
| COP(=O)([O-])O | O | 329.4 |

N#CCCOP(=O)(O)O:

| ion formed | atom | deprotonation enthalpy (kcal/mol) |
| --- | --- | --- |
| N#CCCOP(=O)([O-])O | O | 320.3 |

NC(=O)COP(=O)(O)O:

| ion formed | atom | deprotonation enthalpy (kcal/mol) |
| --- | --- | --- |
| NC(=O)COP(=O)([O-])O | O | 318.3 |

O=CCOP(=O)(O)O:

| ion formed | atom | deprotonation enthalpy (kcal/mol) |
| --- | --- | --- |
| O=CCOP(=O)([O-])O | O | 323.6 |

O=P(O)(O)OCBr:

| ion formed | atom | deprotonation enthalpy (kcal/mol) |
| --- | --- | --- |
| O=P([O-])(O)OCBr | O | 319.1 |

O=P(O)(O)OCC(F)F:

| ion formed | atom | deprotonation enthalpy (kcal/mol) |
| --- | --- | --- |
| O=P([O-])(O)OCC(F)F | O | 319.9 |

O=P(O)(O)OCC1CC1:

| ion formed | atom | deprotonation enthalpy (kcal/mol) |
| --- | --- | --- |
| O=P([O-])(O)OCC1CC1 | O | 329.3 |

O=P(O)(O)OCC1CO1:

| ion formed | atom | deprotonation enthalpy (kcal/mol) |
| --- | --- | --- |
| O=P([O-])(O)OCC1CO1 | O | 329.6 |

O=P(O)(O)OCCCO:

| ion formed | atom | deprotonation enthalpy (kcal/mol) |
| --- | --- | --- |
| O=P([O-])(O)OCCCO | O | 321.6 |

O=[N+]([O-])COP(=O)(O)O:

| ion formed | atom | deprotonation enthalpy (kcal/mol) |
| --- | --- | --- |
| O=[N+]([O-])COP(=O)([O-])O | O | 317.9 |
| O=[N+]([O-])[CH-]OP(=O)(O)O | C | 328.6 |

COCOP(=O)(O)OC:

| ion formed | atom | deprotonation enthalpy (kcal/mol) |
| --- | --- | --- |
| COCOP(=O)([O-])OC | O | 326.5 |

COP(=O)(O)OC:

| ion formed | atom | deprotonation enthalpy (kcal/mol) |
| --- | --- | --- |
| COP(=O)([O-])OC | O | 330.0 |